## Electron affinities of radicals, calculated (isolated molecules, 298.15 K, ±0.02 eV)

{"radical": "CC(C)CC=CC(=O)[CH]S", "anion": "CC(C)CC=CC(=O)[CH-]S", "electron_affinity_ev": 1.783}
{"radical": "CC=CC(=O)[CH]C(C)(C)C", "anion": "CC=CC(=O)[CH-]C(C)(C)C", "electron_affinity_ev": 1.968}
{"radical": "CC(C)CC=CC(=O)C[S]", "anion": "CC(C)CC=CC(=O)C[S-]", "electron_affinity_ev": 2.520}
{"radical": "[CH2]S(=O)(=O)CC(=O)C=CCC(C)C", "anion": "[CH2-]S(=O)(=O)CC(=O)C=CCC(C)C", "electron_affinity_ev": 2.542}
{"radical": "CC(C)CC=CC(=O)[CH]S(C)(=O)=O", "anion": "CC(C)CC=CC(=O)[CH-]S(C)(=O)=O", "electron_affinity_ev": 3.213}